## Computed enthalpies of isomers (isolated molecules, 298.15 K)

### C12H10S (±1 kJ/mol)

| isomer | ΔH relative to the lowest isomer listed (kJ/mol) |
| --- | --- |
| C1=C[C@H]2C(=C1)C=C[C@@H]2c1cccs1 | 0 |
| C1=C[C@H]2C(=C1)C=C[C@H]2c1cccs1 | 1 |

### C9H18Cl2N6O3Si (±1.3 kJ/mol)

| isomer | ΔH relative to the lowest isomer listed (kJ/mol) |
| --- | --- |
| C[Si](C)(CNN)[C@](Cl)(Nc1nnc[nH]1)[C@@H](Cl)C(=O)OCO | 0 |
| C[Si](C)(CNN)[C@](Cl)(Nc1nnc[nH]1)[C@H](Cl)C(=O)OCO | 2 |

### C7H8F2 (±0.8 kJ/mol)

| isomer | ΔH relative to the lowest isomer listed (kJ/mol) |
| --- | --- |
| C=CC(=C)/C=C/C(F)F | 0 |
| C=CC(=C)/C=C\C(F)F | 3 |

### C3H4F2O (±0.7 kJ/mol)

| isomer | ΔH relative to the lowest isomer listed (kJ/mol) |
| --- | --- |
| FC[C@H]1O[C@@H]1F | 0 |
| FC[C@H]1O[C@H]1F | 2 |

### C11H10BrCl (±1 kJ/mol)

| isomer | ΔH relative to the lowest isomer listed (kJ/mol) |
| --- | --- |
| Clc1ccc([C@H]2C[C@@H]2/C=C\Br)cc1 | 0 |
| Clc1ccc([C@H]2C[C@H]2/C=C\Br)cc1 | 3 |
| Clc1ccc([C@H]2C[C@H]2/C=C/Br)cc1 | 6 |
| Clc1ccc([C@H]2C[C@@H]2/C=C/Br)cc1 | 11 |

### C20H28N4 (±4 kJ/mol)

| isomer | ΔH relative to the lowest isomer listed (kJ/mol) |
| --- | --- |
| CN[C@H]1CC[C@H](N(C)c2ccccc2[C@H](C)c2cccnc2)NC1 | 0 |
| CC(C)/C(=C\c1nnc(N)c2cccc([C@H](C)N)c12)C1CCCC1 | 14 |
| C[C@H]1CCCCc2nnn(/C=N/CC(C)(C)c3ccccc3)c2C1 | 22 |
| c1cnnc(Cc2c[nH]c3c2CC[C@H](CCCC2CCCC2)N3)c1 | 41 |
| CC(C)(C)[C@H]1CC[C@@H](NCc2cccnn2)Cc2ccncc2C1 | 48 |
| C[C@H](CCCC[C@H]1CC[C@H]2CCN[C@@H]12)c1nnnc2ccccc12 | 71 |
| NC1(CCCc2ccccc2Cc2cnnnc2)CCCCCC1 | 102 |